Deprotonation enthalpies (computed, gas phase, 298.15 K, machine-learned potential, ±2 kJ/mol):

CS(=O)(=O)OC1CC(O)CO1:

{"ion_formed": "[CH2-]S(=O)(=O)OC1CC(O)CO1", "atom": "C", "deprotonation_enthalpy_kj_per_mol": 1498.6}
{"ion_formed": "CS(=O)(=O)OC1CC([O-])CO1", "atom": "O", "deprotonation_enthalpy_kj_per_mol": 1504.5}

CS(=O)(=O)OC1CCCO1:

{"ion_formed": "[CH2-]S(=O)(=O)OC1CCCO1", "atom": "C", "deprotonation_enthalpy_kj_per_mol": 1523.3}

CSC1CC(C#N)CO1:

{"ion_formed": "CSC1C[C-](C#N)CO1", "atom": "C", "deprotonation_enthalpy_kj_per_mol": 1522.9}

CSC1CC(C(=O)O)CO1:

{"ion_formed": "CSC1CC(C(=O)[O-])CO1", "atom": "O", "deprotonation_enthalpy_kj_per_mol": 1417.1}
{"ion_formed": "CSC1C[C-](C(=O)O)CO1", "atom": "C", "deprotonation_enthalpy_kj_per_mol": 1513.3}